## Molecules in contact (calculated, gas phase, best geometry found, against the relaxed molecules far apart, ±0.1 kcal/mol)

pair: binding energy (kcal/mol); closest contact
- dimethyl sulfoxide (CS(C)=O) with hydrogen ([H][H]): 1.1; O···H 2.62 Å
- thiophene (c1ccsc1) with carbon disulfide (S=C=S): 2.8; C···C 3.49 Å
- C=C[SiH2]C with benzonitrile (N#Cc1ccccc1): 3.7; H···H 2.79 Å
- C#C[C@@H]1CN1 with benzene (c1ccccc1): 4.1; H···C 2.64 Å
- methylphosphine (CP) with naphthalene (c1ccc2ccccc2c1): 4.3; H···C 2.82 Å
- CC(C)/C=C/Br with dimethyl sulfide (CSC): 4.3; H···H 2.51 Å
- O=C(O)C#[N+][O-] with methylamine (CN): 15.3; H···N 1.63 Å
- C[S@@](=O)C[SiH3] with 2-pyridone (O=c1cccc[nH]1): 15.8; O···H 1.76 Å